Enthalpies of isomers of C10H14N4O3S2 (computed, isolated molecules, 298.15 K, ±3 kJ/mol)

isomer	enthalpy above the lowest of these (kJ/mol)
C[C@H]1CNc2nnsc2[C@](/C=N/OC(=O)O)(CS)C1	0
COc1csc(S(=O)(=O)c2cn[nH]c2N)c1N(C)C	25
CC(=O)N(c1cnnnc1)S(=O)(=O)[C@H]1CCCSC1	26
CC(C)(C)CS(=O)(=O)c1cc(Oc2csnn2)n[nH]1	42
C#Cc1noc(NC[C@H]([C@@H]2CCCS2)S(N)(=O)=O)n1	69
NC#CS[C@]1(SCc2nnc(CCO)[nH]2)COCO1	101
C[C@H]1OCC[C@]2(Sc3snnc3/C=N/O)CON[C@H]12	274